Conformers (calculated, gas phase, atoms numbered as in the SMILES, hydrogens last, machine-learned potential, ±0.4 kJ/mol):

COc1cc2cccc(/C=N\O)c2c(S(N)(=O)=O)c1C(=O)O:

conformer,shape,energy above the lowest (kJ/mol)
1,C1-O2-C3-C4 -1°; C8-C9-C10-N11 -109°; C10-N11-O12-H31 174°; C13-C14-S15-N16 -103°; C14-S15-N16-H32 -60°; hydrogen bond N16-H···O21 2.24 Å; hydrogen bond N16-H···N11 2.19 Å,0.0
2,C1-O2-C3-C4 -66°; C8-C9-C10-N11 -109°; C10-N11-O12-H31 173°; C13-C14-S15-N16 -103°; C14-S15-N16-H32 -59°; hydrogen bond N16-H···O21 2.25 Å; hydrogen bond N16-H···N11 2.20 Å,9.7
3,C1-O2-C3-C4 -76°; C8-C9-C10-N11 -107°; C10-N11-O12-H31 173°; C13-C14-S15-N16 -99°; C14-S15-N16-H32 70°; hydrogen bond N16-H···N11 2.14 Å,15.7
4,C1-O2-C3-C4 0°; C8-C9-C10-N11 37°; C10-N11-O12-H31 174°; C13-C14-S15-N16 -101°; C14-S15-N16-H32 153°; hydrogen bond N16-H···O21 2.24 Å,19.8

COc1cc2ccccc2c(C#N)c1C(=O)OCC(=O)O:

conformer,shape,energy above the lowest (kJ/mol)
1,C1-O2-C3-C4 -4°; C11-C14-C15-O16 60°; C14-C15-O17-C18 -173°; C15-O17-C18-C19 115°; O17-C18-C19-O20 171°,0.0
2,C1-O2-C3-C4 0°; C11-C14-C15-O16 114°; C14-C15-O17-C18 177°; C15-O17-C18-C19 76°; O17-C18-C19-O20 6°,0.6
3,C1-O2-C3-C4 0°; C11-C14-C15-O16 -65°; C14-C15-O17-C18 -176°; C15-O17-C18-C19 69°; O17-C18-C19-O20 -168°,2.5
4,C1-O2-C3-C4 1°; C11-C14-C15-O16 57°; C14-C15-O17-C18 175°; C15-O17-C18-C19 -74°; O17-C18-C19-O20 -7°,5.2
5,C1-O2-C3-C4 -1°; C11-C14-C15-O16 126°; C14-C15-O17-C18 178°; C15-O17-C18-C19 -162°; O17-C18-C19-O20 -153°; hydrogen bond O21-H···N13 2.15 Å,5.2

COc1cc2cccnc2cc1C(C)(C)c1nn[nH]n1:

conformer,shape,energy above the lowest (kJ/mol)
1,C1-O2-C3-C4 1°; C11-C12-C13-C14 -11°; C12-C13-C16-N17 -138°,0.0
2,C1-O2-C3-C4 -5°; C11-C12-C13-C14 -109°; C12-C13-C16-N17 -42°,0.3